**Computed enthalpies of homolysis of CCc1cc(NC(C)=O)n[nH]1 (isolated molecules, 298.15 K, machine-learned potential, ±0.5 kcal/mol)**

bond: radicals formed, enthalpy of homolysis (kcal/mol)
- C-H: CCc1[c]c(NC(C)=O)n[nH]1 + [H], 121.7
- C-N: CCc1c[c]n[nH]1 + CC([NH])=O, 116.6
- C-C: [CH2]C + CC(=O)Nc1c[c][nH]n1, 110.1
- C-H: [CH2]Cc1cc(NC(C)=O)n[nH]1 + [H], 101.3
- N-H: CCc1cc([N]C(C)=O)n[nH]1 + [H], 98.7
- C-H: [CH2]C(=O)Nc1cc(CC)[nH]n1 + [H], 97.9
- N-H: CCC1=CC(NC(C)=O)=N[N]1 + [H], 96.1
- C-C: CCc1cc(N[C]=O)n[nH]1 + [CH3], 88.6
- C-H: C[CH]c1cc(NC(C)=O)n[nH]1 + [H], 86.9
- C-N: CCc1cc([NH])n[nH]1 + C[C]=O, 84.2
- C-C: [CH3] + [CH2]c1cc(NC(C)=O)n[nH]1, 77.2